Bond strengths (calculated, gas phase, 298.15 K, ±0.02 eV):

CC(=O)c1cnccc1S(C)(=O)=O

bond	radicals formed	bond dissociation enthalpy (eV)
C-H	CC(=O)c1cnc[c]c1S(C)(=O)=O + [H]	5.010
C-H	CC(=O)c1cn[c]cc1S(C)(=O)=O + [H]	4.691
C-H	CC(=O)c1[c]nccc1S(C)(=O)=O + [H]	4.660
C-H	[CH2]S(=O)(=O)c1ccncc1C(C)=O + [H]	4.527
C-C	C[C]=O + CS(=O)(=O)c1[c]cncc1	4.195
C-H	[CH2]C(=O)c1cnccc1S(C)(=O)=O + [H]	4.180
C-C	[CH3] + CS(=O)(=O)c1ccncc1[C]=O	3.786
C-S	CC(=O)c1[c]ccnc1 + C[S](=O)=O	3.349
C-S	CC(=O)c1cnccc1[S](=O)=O + [CH3]	3.180

CC(C)(C)c1ccncc1C#N

bond	radicals formed	bond dissociation enthalpy (eV)
C-C	CC(C)(C)c1[c]cncc1 + [C]#N	5.701
C-H	CC(C)(C)c1[c]cncc1C#N + [H]	4.864
C-H	CC(C)(C)c1ccn[c]c1C#N + [H]	4.711
C-H	CC(C)(C)c1c[c]ncc1C#N + [H]	4.680
C-H	[CH2]C(C)(C)c1ccncc1C#N + [H]	4.458
C-C	C[C](C)C + N#Cc1[c]ccnc1	4.356
C-C	[CH3] + C[C](C)c1ccncc1C#N	3.309

CC(C)(C)c1ccncc1C(N)=O

bond	radicals formed	bond dissociation enthalpy (eV)
N-H	CC(C)(C)c1ccncc1C([NH])=O + [H]	4.893
C-H	CC(C)(C)c1[c]cncc1C(N)=O + [H]	4.823
C-H	CC(C)(C)c1c[c]ncc1C(N)=O + [H]	4.666
C-H	CC(C)(C)c1ccn[c]c1C(N)=O + [H]	4.622
C-H	[CH2]C(C)(C)c1ccncc1C(N)=O + [H]	4.421
C-N	CC(C)(C)c1ccncc1[C]=O + [NH2]	4.156
C-C	CC(C)(C)c1[c]cncc1 + N[C]=O	4.121
C-C	C[C](C)C + NC(=O)c1[c]ccnc1	4.037
C-C	[CH3] + C[C](C)c1ccncc1C(N)=O	3.256

CC(C)(C)c1ccncc1C=O

bond	radicals formed	bond dissociation enthalpy (eV)
C-H	CC(C)(C)c1[c]cncc1C=O + [H]	4.788
C-H	CC(C)(C)c1c[c]ncc1C=O + [H]	4.641
C-H	CC(C)(C)c1ccn[c]c1C=O + [H]	4.602
C-H	[CH2]C(C)(C)c1ccncc1C=O + [H]	4.328
C-C	C[C](C)C + O=Cc1[c]ccnc1	4.069
C-C	CC(C)(C)c1[c]cncc1 + [CH]=O	3.965
C-H	CC(C)(C)c1ccncc1[C]=O + [H]	3.758
C-C	[CH3] + C[C](C)c1ccncc1C=O	3.199